Computed enthalpies of isomers of C16H25N2PS (isolated molecules, 298.15 K, ±1.3 kJ/mol)

| isomer | enthalpy above the lowest of these (kJ/mol) |
| --- | --- |
| CP(C)c1cccnc1CN[C@H]1CCC[C@@H]2CC[C@H]2S1 | 10 |
| CP(C)c1cccnc1CN[C@H]1CCC[C@H]2CC[C@H]2S1 | 9 |
| CP(C)c1cccnc1CN[C@H]1CCC[C@@H]2CC[C@@H]2S1 | 0 |
| CP(C)c1cccnc1CN[C@H]1CCC[C@H]2CC[C@@H]2S1 | 12 |